## Bond dissociation enthalpies, calculated (gas phase, 298.15 K, machine-learned potential, ±2 kJ/mol)

### O=C(O)C(O)C=CCc1ccccc1

| bond | radicals formed | bond dissociation enthalpy (kJ/mol) |
| --- | --- | --- |
| C-O | O=[C]C(O)C=CCc1ccccc1 + hydroxyl radical ([OH]) | 463.2 |
| C-C | O=[C]O + O[CH]C=CCc1ccccc1 | 314.3 |
| C-O | O=C(O)[CH]C=CCc1ccccc1 + hydroxyl radical ([OH]) | 320.0 |
| C-C | O=C(O)[CH]O + [CH]=CCc1ccccc1 | 362.6 |
| C-C | [CH]=CC(O)C(=O)O + benzyl radical ([CH2]c1ccccc1) | 378.0 |
| C-C | [CH2]C=CC(O)C(=O)O + phenyl radical ([c]1ccccc1) | 371.5 |
| O-H | [O]C(=O)C(O)C=CCc1ccccc1 + hydrogen atom ([H]) | 469.4 |
| C-H | O=C(O)[C](O)C=CCc1ccccc1 + hydrogen atom ([H]) | 301.9 |
| O-H | [O]C(C=CCc1ccccc1)C(=O)O + hydrogen atom ([H]) | 461.1 |
| C-H | O=C(O)C(O)[C]=CCc1ccccc1 + hydrogen atom ([H]) | 468.2 |
| C-H | O=C(O)C(O)C=[C]Cc1ccccc1 + hydrogen atom ([H]) | 460.2 |
| C-H | O=C(O)C(O)C=C[CH]c1ccccc1 + hydrogen atom ([H]) | 342.6 |
| C-H | O=C(O)C(O)C=CCc1[c]cccc1 + hydrogen atom ([H]) | 471.7 |
| C-H | O=C(O)C(O)C=CCc1c[c]ccc1 + hydrogen atom ([H]) | 470.9 |
| C-H | O=C(O)C(O)C=CCc1cc[c]cc1 + hydrogen atom ([H]) | 472.3 |

### O=C(O)C=CC(O)Br

| bond | radicals formed | bond dissociation enthalpy (kJ/mol) |
| --- | --- | --- |
| C-O | O=[C]C=CC(O)Br + hydroxyl radical ([OH]) | 456.9 |
| C-C | O=[C]O + [CH]=CC(O)Br | 440.0 |
| C-C | [CH]=CC(=O)O + O[CH]Br | 416.4 |
| C-O | O=C(O)C=C[CH]Br + hydroxyl radical ([OH]) | 334.1 |
| C-Br | O=C(O)C=C[CH]O + bromine atom ([Br]) | 179.0 |
| O-H | [O]C(=O)C=CC(O)Br + hydrogen atom ([H]) | 460.6 |
| C-H | O=C(O)[C]=CC(O)Br + hydrogen atom ([H]) | 475.4 |
| C-H | O=C(O)C=[C]C(O)Br + hydrogen atom ([H]) | 464.1 |
| C-H | O=C(O)C=C[C](O)Br + hydrogen atom ([H]) | 308.4 |
| O-H | [O]C(Br)C=CC(=O)O + hydrogen atom ([H]) | 448.7 |

### O=C(O)C=CC(O)C(F)(F)F

| bond | radicals formed | bond dissociation enthalpy (kJ/mol) |
| --- | --- | --- |
| C-O | O=[C]C=CC(O)C(F)(F)F + hydroxyl radical ([OH]) | 457.4 |
| C-C | O=[C]O + [CH]=CC(O)C(F)(F)F | 439.3 |
| C-C | [CH]=CC(=O)O + O[CH]C(F)(F)F | 412.5 |
| C-O | O=C(O)C=C[CH]C(F)(F)F + hydroxyl radical ([OH]) | 336.6 |
| C-C | O=C(O)C=C[CH]O + F[C](F)F | 286.7 |
| C-F | O=C(O)C=CC(O)[C](F)F + fluorine atom ([F]) | 533.2 |
| O-H | [O]C(=O)C=CC(O)C(F)(F)F + hydrogen atom ([H]) | 461.0 |
| C-H | O=C(O)[C]=CC(O)C(F)(F)F + hydrogen atom ([H]) | 466.6 |
| C-H | O=C(O)C=[C]C(O)C(F)(F)F + hydrogen atom ([H]) | 455.6 |
| C-H | O=C(O)C=C[C](O)C(F)(F)F + hydrogen atom ([H]) | 306.9 |
| O-H | [O]C(C=CC(=O)O)C(F)(F)F + hydrogen atom ([H]) | 458.5 |